**Electron affinities of radicals (calculated, gas phase, 298.15 K, ±2 kJ/mol)**

radical                   anion                      electron affinity (kJ/mol)
C#CC[C]1CCCC1=O           C#CC[C-]1CCCC1=O           173.7
C#CCC1CC[CH]C1=O          C#CCC1CC[CH-]C1=O          183.9
O=C(O)[CH]C=C=COc1ccccc1  O=C(O)[CH-]C=C=COc1ccccc1  219.9
[C]#CCC1CCCC1=O           [C-]#CCC1CCCC1=O           304.0
[O]C(=O)CC=C=COc1ccccc1   O=C([O-])CC=C=COc1ccccc1   366.8